Calculated positions (Å), relaxed molecules. Atoms in the order of the SMILES, hydrogens last

Positions:
C1 1.883 3.914 1.012
O2 1.039 2.826 0.708
C3 1.663 1.602 0.989
C4 0.708 0.468 0.646
O5 1.400 -0.690 1.044
C6 0.384 0.456 -0.852
C7 -0.420 -0.748 -1.250
C8 0.218 -1.888 -1.744
C9 -0.505 -3.025 -2.080
C10 -1.891 -3.027 -1.925
C11 -2.648 -4.194 -2.276
N12 -3.259 -5.137 -2.559
C13 -2.543 -1.893 -1.435
C14 -1.809 -0.768 -1.100
O15 -0.531 0.572 1.294
C16 -0.471 0.743 2.700
H17 2.793 3.887 0.406
H18 1.331 4.822 0.792
H19 2.164 3.908 2.069
H20 2.575 1.475 0.397
H21 1.943 1.532 2.046
H22 0.874 -1.448 0.771
H23 1.329 0.465 -1.394
H24 -0.151 1.375 -1.077
H25 1.292 -1.882 -1.873
H26 -0.007 -3.903 -2.465
H27 -3.617 -1.906 -1.320
H28 -2.308 0.107 -0.707
H29 -0.168 1.760 2.956
H30 0.210 0.025 3.156
H31 -1.477 0.570 3.071

SMILES: COC[C@](O)(Cc1ccc(C#N)cc1)OC

---

Positions:
C1 -3.250 -1.049 -2.080
C2 -1.823 -1.485 -1.901
O3 -1.349 -2.425 -2.503
C4 -1.004 -0.683 -0.927
C5 0.044 -1.462 -0.192
C6 0.436 -0.518 -1.304
C7 1.106 -0.436 0.027
C8 1.110 0.726 1.016
C9 -0.232 1.427 1.193
C10 1.555 0.166 2.367
C11 2.138 1.742 0.520
H12 -3.276 -0.017 -2.434
H13 -3.764 -1.070 -1.119
H14 -3.753 -1.698 -2.788
H15 -1.545 0.117 -0.442
H16 0.147 -2.531 -0.246
H17 0.853 -0.838 -2.243
H18 2.102 -0.881 -0.001
H19 -0.571 1.881 0.263
H20 -0.124 2.224 1.931
H21 -0.996 0.738 1.555
H22 0.840 -0.574 2.731
H23 2.531 -0.316 2.289
H24 1.631 0.964 3.107
H25 2.233 2.568 1.225
H26 3.120 1.281 0.406
H27 1.841 2.149 -0.448

SMILES: CC(=O)[C@H]1[C@H]2[C@@H]1[C@H]2C(C)(C)C